Geometry (calculated, gas phase, Å, at the energy minimum)

**CNS(=O)(=O)c1cccc(C(=O)O)c1, C8H9NO4S**

Rotational constants (GHz): 1.190, 0.375, 0.331

23
CNS(=O)(=O)c1cccc(C(=O)O)c1 C8H9NO4S
O 1.109 1.951 -2.292
H 1.461 -2.049 2.427
C -0.252 0.479 0.967
H 2.777 -1.848 0.322
H -1.626 -0.448 -3.733
O -1.648 0.232 3.311
H 0.068 0.047 -3.706
C 1.570 -0.253 -0.452
H -1.078 1.150 1.152
C 1.201 -1.319 1.674
H 2.136 -0.132 -1.365
N -1.157 1.005 -2.332
H -2.046 0.055 4.172
S -0.014 1.749 -1.438
H -0.555 -1.040 -2.445
C 1.928 -1.204 0.499
O -0.346 -1.437 4.041
C 0.480 0.577 -0.211
C -0.792 -0.188 -3.087
H -2.034 0.960 -1.833
O -0.676 2.820 -0.772
C -0.622 -0.631 3.191
C 0.114 -0.477 1.910

**CNS(=O)(=O)c1cccc(C(=O)OC)c1, C9H11NO4S**

Rotational constants (GHz): 0.952, 0.329, 0.277

26
CNS(=O)(=O)c1cccc(C(=O)OC)c1 C9H11NO4S
C 2.907 -2.968 -0.783
C 0.059 0.056 -0.500
N -3.227 0.425 0.749
C 1.799 1.610 0.128
H 1.180 3.635 0.470
H -1.211 3.170 -0.032
S -2.575 0.754 -0.710
H 3.635 -2.718 -1.549
C 2.444 -0.733 -0.316
O 3.615 -0.544 -0.100
C 0.865 2.636 0.207
H -0.259 -0.931 -0.801
H -2.824 -1.610 0.838
C -0.474 2.380 -0.064
O 1.935 -1.922 -0.665
H 2.346 -3.853 -1.059
H -3.342 1.268 1.292
C 1.399 0.324 -0.227
H -1.712 -0.633 1.821
O -3.183 1.969 -1.142
C -0.865 1.089 -0.411
H 2.845 1.789 0.329
H -3.390 -0.887 2.346
O -2.639 -0.450 -1.469
H 3.420 -3.114 0.164
C -2.746 -0.741 1.484

**CNS(=O)(=O)c1cccc(C(C)=O)c1, C9H11NO3S**

Rotational constants (GHz): 1.113, 0.393, 0.339

25
CNS(=O)(=O)c1cccc(C(C)=O)c1 C9H11NO3S
H -0.277 0.795 -1.123
H -2.612 1.205 -1.360
H 0.962 3.015 2.537
C -2.681 0.336 -2.016
C 0.860 2.413 1.639
C 1.091 -0.377 0.019
N 2.120 1.712 1.415
S 2.322 0.891 0.021
H 2.316 -1.752 1.115
H -1.647 -3.078 0.094
O 3.596 0.260 0.122
O 1.992 1.789 -1.036
C -0.129 -0.142 -0.606
C -0.867 -2.330 0.084
H -1.928 0.453 -2.794
H 2.474 1.185 2.200
C 0.359 -2.560 0.694
C -2.447 -0.930 -1.234
H -3.669 0.295 -2.461
H 0.680 3.074 0.796
C -1.117 -1.124 -0.573
C 1.347 -1.582 0.665
H 0.551 -3.503 1.184
H 0.012 1.735 1.756
O -3.307 -1.780 -1.135

**CNS(=O)(=O)c1cccc(C)c1, C8H11NO2S**

Rotational constants (GHz): 1.446, 0.586, 0.518

23
CNS(=O)(=O)c1cccc(C)c1 C8H11NO2S
H 1.531 2.292 -0.106
H 0.671 -3.134 -2.093
H -0.917 -2.908 -1.372
O 1.756 1.607 2.380
C 0.261 -1.115 -1.498
C 0.300 -0.876 -0.124
H 0.006 -1.643 0.578
S 0.730 0.659 2.096
H -2.084 0.547 1.054
N -0.679 1.427 2.401
O 0.656 -0.606 2.750
H -1.907 -0.228 2.644
C 0.668 -0.099 -2.361
C -1.926 0.723 2.121
H -0.607 -2.357 -3.022
C 1.117 1.125 -1.873
C -0.176 -2.451 -2.027
C 1.162 1.359 -0.506
C 0.745 0.350 0.358
H -2.746 1.319 2.511
H 0.639 -0.269 -3.429
H 1.440 1.893 -2.561
H -0.640 2.384 2.079

**CNS(=O)(=O)c1cccc(CO)c1, C8H11NO3S**

Rotational constants (GHz): 1.187, 0.461, 0.411

24
CNS(=O)(=O)c1cccc(CO)c1 C8H11NO3S
H -3.059 -1.845 1.187
H -1.365 -1.642 1.680
C 2.958 1.096 -0.702
H 3.518 -0.364 0.451
O 3.569 -0.168 -0.487
S -1.849 -0.900 -1.198
H 1.764 2.682 1.166
H -0.610 2.704 1.850
C -1.177 1.134 0.507
H 3.037 1.272 -1.774
C 1.515 1.117 -0.276
C 1.064 1.996 0.706
H -2.223 1.141 0.774
H -0.853 -2.759 -0.561
O -3.164 -0.400 -0.966
H -2.049 -3.266 1.459
C -0.273 2.009 1.095
H 0.936 -0.445 -1.640
C -0.722 0.250 -0.470
H 3.507 1.891 -0.191
O -1.368 -1.216 -2.502
C -2.055 -2.246 1.087
N -1.709 -2.275 -0.330
C 0.609 0.236 -0.866

**CNS(=O)(=O)c1cccc(Cl)c1, C7H8ClNO2S**

Rotational constants (GHz): 1.289, 0.456, 0.398

20
CNS(=O)(=O)c1cccc(Cl)c1 C7H8ClNO2S
C -0.157 -0.663 0.186
C 0.435 1.271 -2.341
C -0.382 0.272 2.783
H 1.450 -0.771 3.155
H 1.100 1.825 -2.996
C -1.254 0.118 0.530
S 0.015 -1.213 -1.486
C 0.824 -0.990 1.117
H -0.486 0.640 3.793
H 1.907 -0.186 -1.961
C 0.703 -0.518 2.418
H 0.373 1.779 -1.377
N 0.938 -0.094 -2.230
H -0.551 1.237 -2.795
O -1.277 -1.143 -2.082
H 1.650 -1.622 0.825
O 0.790 -2.409 -1.468
H -2.020 0.339 -0.198
Cl -2.707 1.549 2.291
C -1.351 0.579 1.836